**Geometry of C=C/C=C(\C(=O)CCO)[Si](C)(C)C, C10H18O2Si, computed (gas phase, Å, at the energy minimum)**

31
C=C/C=C(\C(=O)CCO)[Si](C)(C)C
H 1.77 1.07 -1.38
H -3.30 1.84 -0.43
C -0.34 2.82 -1.56
H 0.23 3.02 1.65
H 0.54 -2.85 2.46
C 0.34 0.24 -0.08
H -1.04 3.65 -1.64
H -1.38 -1.95 -0.47
H -1.04 -4.19 0.60
C -0.05 -0.89 0.80
C 3.66 -0.77 -1.37
H 0.65 3.24 -1.40
C 1.51 0.22 -0.75
H 0.29 -2.47 -0.59
C -0.48 -2.18 0.13
H -2.64 0.50 -1.37
O 0.39 -3.60 1.88
C -2.56 1.03 -0.42
C 2.53 -0.82 -0.67
H -1.00 1.93 2.30
C -0.77 2.61 1.48
H 4.41 -1.55 -1.29
C -0.76 -3.29 1.12
H -0.34 2.28 -2.51
H -2.84 0.35 0.38
Si -0.84 1.70 -0.15
H -1.59 -3.00 1.78
H 2.35 -1.66 0.00
H -1.48 3.43 1.50
H 3.87 0.06 -2.03
O -0.10 -0.77 2.01

Rotational constants (GHz): 0.791, 0.489, 0.359